**Enthalpies of isomers (computed, isolated molecules, 298.15 K)**

C14H24N4O3 (±0.013 eV):

| isomer | enthalpy above the lowest of these (eV) |
| --- | --- |
| CNC1(NC)CC[C@@]1(C=O)/N=C/[C@@H]1CCCN(C(=O)O)C1 | 0.000 |
| CNC1(NC)CC[C@@]1(C=O)/N=C/[C@H]1CCCN(C(=O)O)C1 | 0.041 |
| CNC1(NC)CC[C@@]1(C=O)/N=C\[C@H]1CCCN(C(=O)O)C1 | 0.179 |
| CNC1(NC)CC[C@@]1(C=O)/N=C\[C@@H]1CCCN(C(=O)O)C1 | 0.189 |

C8H15NS (±0.02 eV):

| isomer | enthalpy above the lowest of these (eV) |
| --- | --- |
| C1CC[C@@H]2NCSC[C@H]2C1 | 0.000 |
| C1C[C@@H]2CCSC[C@H]2CN1 | 0.115 |
| CC[C@@H]1C[C@@H]2NCS[C@@H]2C1 | 0.216 |
| C1CC[C@@H]2NCS[C@@H]2CC1 | 0.288 |
| C1CC[C@@H]2CSC[C@H]2NC1 | 0.424 |
| N[C@@]12CC[C@@H]1CCC[C@H]2S | 0.619 |

C10H16ClF2NO4 (±0.012 eV):

| isomer | enthalpy above the lowest of these (eV) |
| --- | --- |
| CO[C@@H]1C[C@H](NOC(F)F)CO[C@](Cl)(C(C)=O)C1 | 0.000 |
| CO[C@@H]1C[C@@H](NOC(F)F)CO[C@@](Cl)(C(C)=O)C1 | 0.038 |
| CO[C@@H]1C[C@H](NOC(F)F)CO[C@@](Cl)(C(C)=O)C1 | 0.117 |
| CO[C@@H]1C[C@@H](NOC(F)F)CO[C@](Cl)(C(C)=O)C1 | 0.142 |

C15H18O (±0.011 eV):

| isomer | enthalpy above the lowest of these (eV) |
| --- | --- |
| C=CC[C@@H]1C=CCC[C@H]1Oc1ccccc1 | 0.000 |
| C=CC[C@@H]1C=CCC[C@@H]1Oc1ccccc1 | 0.051 |

C4H10OS (±0.013 eV):

| isomer | enthalpy above the lowest of these (eV) |
| --- | --- |
| C[C@@H](S)CCO | 0.000 |
| CCSCCO | 0.102 |

C10H11NO6 (±0.03 eV):

| isomer | enthalpy above the lowest of these (eV) |
| --- | --- |
| O=C(O)C[C@@H](O)[C@H](O)c1ccc([N+](=O)[O-])cc1 | 0.000 |
| O=C(OCCO)OCc1ccc([N+](=O)[O-])cc1 | 0.608 |
| COCOC(=O)OCc1ccc([N+](=O)[O-])cc1 | 0.895 |
| COc1ccc(COC(=O)OC[N+](=O)[O-])cc1 | 0.973 |

C14H20N5PS (±0.013 eV):

| isomer | enthalpy above the lowest of these (eV) |
| --- | --- |
| CSC[P@@](C)c1cnnn1CN[C@@H]1CCc2cnccc21 | 0.000 |
| CSC[P@@](C)c1cnnn1CN[C@H]1CCc2cnccc21 | 0.018 |

C12H12FN (±0.01 eV):

| isomer | enthalpy above the lowest of these (eV) |
| --- | --- |
| N[C@H]1C=C[C@H](c2ccc(F)cc2)C=C1 | 0.000 |
| N[C@H]1C=C[C@@H](c2ccc(F)cc2)C=C1 | 0.008 |